# Computed effects of one substituent (isolated molecules, 298.15 K, ±2 kJ/mol)

## Bond dissociation enthalpy

| substituent | molecule | product | bond dissociation enthalpy (kJ/mol) |
| --- | --- | --- | --- |
| dimethylamino | CC(=O)CSCN(C)C | [CH2]C(C)=O + CN(C)C[S] | 284 |
| methyl | CCSCC(C)=O | CC[S] + [CH2]C(C)=O | 287 |
| bromo | CC(=O)CSCBr | [CH2]C(C)=O + [S]CBr | 293 |
| cyano | CC(=O)CSCC#N | [CH2]C(C)=O + N#CC[S] | 295 |
| phenyl | CC(=O)CSCc1ccccc1 | [CH2]C(C)=O + [S]Cc1ccccc1 | 297 |

| substituent | molecule | product | bond dissociation enthalpy (kJ/mol) |
| --- | --- | --- | --- |
| ethynyl | C#CCC(O)CP(=O)(O)O | C#C[CH]C(O)CP(=O)(O)O + [H] | 385 |
| methoxy | COCC(O)CP(=O)(O)O | CO[CH]C(O)CP(=O)(O)O + [H] | 405 |
| dimethylamino | CN(C)CC(O)CP(=O)(O)O | CN(C)[CH]C(O)CP(=O)(O)O + [H] | 406 |
| methyl | CCC(O)CP(=O)(O)O | C[CH]C(O)CP(=O)(O)O + [H] | 419 |
| H | CC(O)CP(=O)(O)O | [CH2]C(O)CP(=O)(O)O + [H] | 429 |

## Proton affinity

| substituent | molecule | product | proton affinity (kJ/mol) |
| --- | --- | --- | --- |
| mercapto | O=C(OCS)c1ccccc1 | O=C([OH+]CS)c1ccccc1 | 760 |
| vinyl | C=CCOC(=O)c1ccccc1 | C=CC[OH+]C(=O)c1ccccc1 | 773 |
| tert-butyl | CC(C)(C)COC(=O)c1ccccc1 | CC(C)(C)C[OH+]C(=O)c1ccccc1 | 780 |
| cyclopropyl | O=C(OCC1CC1)c1ccccc1 | O=C([OH+]CC1CC1)c1ccccc1 | 784 |
| hydroxymethyl | O=C(OCCO)c1ccccc1 | O=C([OH+]CCO)c1ccccc1 | 786 |